Computed enthalpies of isomers (isolated molecules, 298.15 K):

**C7H12ClNO (±0.8 kJ/mol)**

isomer	relative enthalpy (kJ/mol)
CN(C)C/C=C/C(=O)CCl	0
CN(C)C/C=C\C(=O)CCl	5

**C9H12N2O2 (±1 kJ/mol)**

isomer	relative enthalpy (kJ/mol)
CC(=O)N[C@H]1CC[C@H](CC#N)C1=O	0
CC(=O)N[C@H]1CC[C@@H](CC#N)C1=O	2

**C14H19BrN4O2S2 (±4 kJ/mol)**

isomer	relative enthalpy (kJ/mol)
CC(=O)Nc1c(C(C)=O)cnnc1S[C@]1(N)CSCC[C@@H](Br)C1	0
CC[C@H]1C[C@H]2[C@H](/C=N/c3nnsc3Br)OCC[C@@H]2S[C@H]1C(N)=O	50

**C13H22S2 (±1 kJ/mol)**

isomer	relative enthalpy (kJ/mol)
C1C[C@H]2CSCC[C@H]3CCSC[C@H]3[C@@H]2C1	0
C1C[C@H]2CSCC[C@@H]3CCSC[C@H]3[C@@H]2C1	11
C1C[C@H]2CSCC[C@@H]3CCSC[C@@H]3[C@@H]2C1	13
C1C[C@H]2CSCC[C@H]3CCSC[C@H]3[C@H]2C1	30

**C11H12O4 (±1 kJ/mol)**

isomer	relative enthalpy (kJ/mol)
COc1ccc([C@H]2C(=O)OC[C@H]2O)cc1	0
COc1ccc([C@H]2C(=O)OC[C@@H]2O)cc1	5

**C13H11N5O4S2 (±4 kJ/mol)**

isomer	relative enthalpy (kJ/mol)
CS(=O)(=O)c1c(C#N)ncnc1/C=N/c1ccccc1S(N)(=O)=O	0
CS(=O)(=O)c1ccc2cc(NS(=O)(=O)c3cccnn3)cnc2n1	19

**C11H10S2 (±1 kJ/mol)**

isomer	relative enthalpy (kJ/mol)
C#C/C=C\S[C@H](C=C)c1cccs1	0
C#C/C=C/S[C@H](C=C)c1cccs1	3

**C7H6F3N3O2S (±3 kJ/mol)**

isomer	relative enthalpy (kJ/mol)
NS(=O)(=O)/C=C/c1ccnc(C(F)(F)F)n1	0
C=Cc1c(C(F)(F)F)cnnc1S(N)(=O)=O	126